Electron affinities of radicals, calculated (isolated molecules, 298.15 K, from a machine-learned potential, ±2 kJ/mol):

radical: anion, electron affinity (kJ/mol)
- [NH]CC1CCN(O)C(=O)C1: [NH-]CC1CCN(O)C(=O)C1, 124.3
- CC(=O)[C]1CCC(C(C)C)CC1: CC(=O)[C-]1CCC(C(C)C)CC1, 147.0
- NCC1CCN([O])C(=O)C1: NCC1CCN([O-])C(=O)C1, 150.3
- [NH]Cc1nc(F)cs1: [NH-]Cc1nc(F)cs1, 154.5
- CO[CH]C(=O)c1cccc(OC(C)=O)c1: CO[CH-]C(=O)c1cccc(OC(C)=O)c1, 176.8
- O=CCCC(=O)[C]1CCC1: O=CCCC(=O)[C-]1CCC1, 177.5
- [CH2]C(=O)C1CCC(C(C)C)CC1: [CH2-]C(=O)C1CCC(C(C)C)CC1, 184.8
- NCC1[CH]C(=O)N(O)CC1: NCC1[CH-]C(=O)N(O)CC1, 191.8
- O=C[CH]CC(=O)C1CCC1: O=C[CH-]CC(=O)C1CCC1, 221.9
- O=CC[CH]C(=O)C1CCC1: O=CC[CH-]C(=O)C1CCC1, 222.3
- O=C(O)[CH]n1ccc(=O)cc1: O=C(O)[CH-]n1ccc(=O)cc1, 237.2
- [CH2]C(=O)Oc1cccc(C(=O)COC)c1: [CH2-]C(=O)Oc1cccc(C(=O)COC)c1, 239.3
- [C]#CCCCCCOC: [C-]#CCCCCCOC, 291.1
- NCC(Br)N(C1=NN=N[N]1)c1cnnnc1: NCC(Br)N(c1cnnnc1)c1nnn[n-]1, 437.0